Calculated geometry (gas phase, Å, at the energy minimum):

**CO[C@@H]1C[C@@H](C(=O)O)S[C@H](CN)N1, C7H14N2O3S**

Rotational constants (GHz): 0.746, 0.631, 0.410

27
C7H14N2O3S
C -0.7490 -0.3727 -3.3835
O 0.4641 -0.2430 -2.6622
C 0.2664 0.1390 -1.3294
C 1.6335 0.5599 -0.8106
C 1.6725 0.9401 0.6674
C 0.9806 2.2448 0.9739
O 0.0016 2.6692 0.4137
O 1.5806 2.8971 1.9862
S 0.9519 -0.3389 1.7457
C -0.5942 -0.6385 0.7866
C -1.3470 -1.7612 1.4755
N -1.7957 -1.3471 2.7988
N -0.3305 -0.9648 -0.5892
H -1.2857 0.5794 -3.4046
H -0.4804 -0.6571 -4.3961
H -1.3916 -1.1343 -2.9432
H -0.4332 0.9769 -1.2651
H 1.9836 1.4029 -1.4081
H 2.3204 -0.2728 -0.9696
H 2.7046 1.0231 1.0025
H 1.0475 3.6836 2.1576
H -1.1885 0.2746 0.8266
H -0.7138 -2.6584 1.4730
H -2.2216 -1.9741 0.8621
H -1.0087 -1.1942 3.4159
H -2.3635 -2.0705 3.2171
H 0.2963 -1.7630 -0.6409

**CO[C@@H]1C[C@@H](C(=O)O[C@@H]2CC[C@@H](C)C2)C[C@@H](C(=O)OCB(O)O)O1, C15H25BO8**

Rotational constants (GHz): 0.413, 0.099, 0.088

49
C15H25BO8
C -1.7770 1.2218 -4.0522
O -1.0852 0.3205 -3.2022
C -0.2956 0.9745 -2.2543
C 0.4890 -0.0742 -1.4918
C -0.4513 -0.9271 -0.6414
C 0.2889 -1.9395 0.1990
O 0.0005 -3.1080 0.2743
O 1.2974 -1.3714 0.8807
C 2.0666 -2.2572 1.7326
C 2.8965 -1.3598 2.6608
C 4.3381 -1.4029 2.1145
C 4.2209 -2.0059 0.7113
C 5.5099 -2.6058 0.1829
C 3.0860 -3.0118 0.8923
C -1.2986 -0.0120 0.2488
C -2.0022 1.0035 -0.6287
C -2.8380 1.9747 0.1777
O -3.0875 1.8442 1.3534
O -3.3117 2.9676 -0.5678
C -4.1528 3.8791 0.1737
B -5.3236 3.1256 0.9372
O -5.8106 3.5340 2.1432
O -5.9406 2.1027 0.2919
O -1.0758 1.7719 -1.3839
H -1.0718 1.8777 -4.5693
H -2.4819 1.8345 -3.4898
H -2.3098 0.6182 -4.7798
H 0.3657 1.6943 -2.7450
H 1.0422 -0.6890 -2.2018
H 1.2030 0.4372 -0.8473
H -1.1093 -1.5031 -1.2911
H 1.3670 -2.9078 2.2499
H 2.4814 -0.3540 2.6447
H 2.8436 -1.7174 3.6874
H 4.9523 -2.0661 2.7284
H 4.8179 -0.4254 2.1141
H 3.8759 -1.2267 0.0245
H 6.2967 -1.8548 0.1116
H 5.3686 -3.0382 -0.8076
H 5.8610 -3.3970 0.8480
H 2.6583 -3.3903 -0.0341
H 3.4507 -3.8678 1.4685
H -0.6634 0.5110 0.9648
H -2.0364 -0.5858 0.8083
H -2.6898 0.4888 -1.3112
H -4.5421 4.5600 -0.5811
H -3.5219 4.4527 0.8549
H -5.2745 4.2008 2.5706
H -6.6265 1.7037 0.8310

**CO[C@@H]1C[C@@H](C(=O)O[C@@H]2CC[C@H](C)C2)C[C@H](C(=O)OCB(O)O)O1, C15H25BO8**

Rotational constants (GHz): 0.490, 0.091, 0.087

49
C15H25BO8
C -1.5893 3.5894 1.3659
O -1.1107 2.3281 0.9231
C -2.1007 1.3386 0.9557
C -1.4138 -0.0126 0.9382
C -0.7418 -0.2510 -0.4151
C -0.1323 -1.6298 -0.4493
O -0.5745 -2.5699 -1.0621
O 0.9673 -1.6903 0.3172
C 1.6178 -2.9761 0.3571
C 0.8666 -4.0060 1.2249
C 1.8878 -4.4814 2.2700
C 3.2512 -4.1583 1.6535
C 4.4004 -4.1572 2.6430
C 2.9845 -2.8039 1.0014
C -1.7818 -0.0849 -1.5118
C -2.4680 1.2647 -1.3970
C -1.5522 2.4030 -1.8466
O -0.4700 2.2359 -2.3662
O -2.1240 3.5881 -1.6809
C -1.3075 4.7525 -1.9879
B -1.1633 5.0431 -3.5577
O -1.5121 6.2466 -4.0914
O -0.6637 4.1226 -4.4057
O -3.0208 1.4918 -0.1072
H -0.7714 4.2946 1.2514
H -1.8739 3.5369 2.4194
H -2.4425 3.9147 0.7717
H -2.7157 1.4536 1.8516
H -0.6895 -0.0507 1.7495
H -2.1722 -0.7798 1.1084
H 0.0630 0.4741 -0.5402
H 1.6984 -3.3295 -0.6692
H -0.0123 -3.5486 1.6772
H 0.5150 -4.8263 0.6025
H 1.7819 -3.9079 3.1944
H 1.7759 -5.5345 2.5239
H 3.4567 -4.8892 0.8639
H 4.5261 -5.1377 3.1018
H 4.2130 -3.4347 3.4393
H 5.3404 -3.8896 2.1607
H 3.7511 -2.4933 0.2934
H 2.9104 -2.0404 1.7808
H -1.3279 -0.1811 -2.4959
H -2.5352 -0.8661 -1.4139
H -3.3263 1.3016 -2.0696
H -1.8087 5.5588 -1.4551
H -0.3244 4.6074 -1.5341
H -1.8985 6.8499 -3.4589
H -0.3826 3.3345 -3.9241

**CO[C@@H]1C[C@@H](C(=O)OC2CNCNC2)C[C@@H]1NC(=O)c1nn[nH]n1, C13H21N7O4**

Rotational constants (GHz): 0.726, 0.075, 0.072

45
C13H21N7O4
C -2.9831 2.6532 -0.5858
O -2.6751 1.4230 0.0328
C -1.4376 1.4522 0.7212
C -0.2630 1.2070 -0.2161
C -0.3191 -0.3206 -0.5024
C 1.0786 -0.8793 -0.5553
O 1.5902 -1.5856 0.2766
O 1.7171 -0.4375 -1.6556
C 3.0936 -0.8344 -1.7952
C 3.1879 -2.2134 -2.4365
N 4.5622 -2.5646 -2.7712
C 5.2022 -1.5153 -3.5494
N 5.1397 -0.1675 -3.0007
C 3.7677 0.2031 -2.6781
C -1.1765 -0.9320 0.6187
C -1.3932 0.2103 1.6100
N -2.5576 0.0265 2.4374
C -2.7105 0.7499 3.5707
O -1.8622 1.4793 4.0443
C -4.0391 0.5637 4.2265
N -4.4063 1.1692 5.3797
N -5.6255 0.7738 5.6239
N -5.9470 -0.0376 4.6309
N -5.0001 -0.2072 3.7304
H -3.0348 3.4569 0.1534
H -2.2459 2.9221 -1.3466
H -3.9530 2.5391 -1.0611
H -1.3487 2.3765 1.2986
H -0.3074 1.8008 -1.1255
H 0.6634 1.4644 0.3012
H -0.7739 -0.4865 -1.4770
H 3.5541 -0.8559 -0.8060
H 2.6018 -2.2031 -3.3599
H 2.7654 -2.9683 -1.7763
H 5.0895 -2.7377 -1.9240
H 6.2457 -1.7806 -3.7028
H 4.7096 -1.4883 -4.5238
H 5.7147 -0.1121 -2.1687
H 3.2072 0.2844 -3.6130
H 3.7520 1.1809 -2.1986
H -2.1376 -1.2470 0.2128
H -0.6905 -1.7875 1.0798
H -0.5327 0.3085 2.2719
H -3.3780 -0.3938 2.0333
H -6.8444 -0.4890 4.5754